Distorted molecules, computed positions (Å) and forces (eV/Å, ±0.009). Atoms in the order of the SMILES, hydrogens last

NC(=O)C(=O)C(=O)CC(=O)O

Energy above the relaxed shape: 1.227 eV

16
positions, forces
N 1.490 -0.912 -2.165 -2.740 -3.430 4.121
C 0.462 -0.366 -1.471 0.394 4.662 -3.255
O 0.083 0.841 -1.700 0.708 -3.462 1.234
C -0.283 -1.254 -0.548 -0.866 3.016 0.807
O -0.067 -2.394 -0.454 0.634 -3.618 0.069
C -1.345 -0.566 0.303 -6.133 -4.332 -0.351
O -2.527 -1.194 0.412 5.851 2.954 -0.612
C -1.145 0.696 0.957 0.123 2.565 1.086
C 0.285 0.915 1.465 -2.679 0.530 -0.506
O 1.113 0.095 1.237 1.729 -0.440 0.241
O 0.419 2.059 2.163 2.494 -0.801 0.210
H 1.987 -0.476 -2.834 1.652 1.841 -2.385
H 1.627 -1.906 -1.933 0.283 0.878 -0.527
H -1.862 0.802 1.767 0.051 -0.236 0.299
H -1.453 1.524 0.291 0.491 -0.374 -0.017
H 1.401 2.054 2.432 -1.992 0.247 -0.412

CSCOC(=S)CC#N

Energy above the relaxed shape: 1.238 eV

16
positions, forces
C -2.349 -0.544 -0.894 1.817 2.002 2.460
S -1.095 0.346 -1.949 -1.257 -1.017 0.405
C -0.458 1.345 -0.655 -2.234 5.387 -2.531
O 0.275 0.727 0.254 -2.368 -1.140 3.524
C 1.436 0.327 0.035 4.107 -1.056 2.174
S 2.446 0.743 -1.104 1.090 0.533 -2.323
C 2.055 -0.432 1.248 -3.748 -1.954 -1.366
C 1.125 -1.605 1.559 2.849 3.241 -0.654
N 0.361 -2.425 1.726 -1.901 -2.129 0.456
H -1.845 -1.058 -0.045 -0.028 0.287 -0.728
H -3.102 0.109 -0.406 0.446 -0.009 -0.758
H -2.791 -1.254 -1.464 -1.421 -2.031 -1.834
H -1.347 1.884 -0.115 1.730 -1.117 -0.826
H 0.162 2.189 -1.193 -1.015 -1.499 1.000
H 2.965 -0.786 0.907 1.776 -0.714 -0.267
H 2.128 0.145 2.111 0.158 1.218 1.269

O=C(O)[C@@H]1N[C@H]1CO

Energy above the relaxed shape: 0.231 eV

15
positions, forces
O 2.089 0.495 -1.501 -0.018 0.013 0.023
C 1.344 1.184 -0.849 0.029 0.007 -0.039
O 1.221 2.510 -1.022 0.011 -0.008 0.001
C 0.458 0.677 0.225 -0.046 -0.054 0.010
N 0.802 -0.632 0.788 0.050 -0.038 -0.004
C -0.344 -0.532 -0.112 0.028 -0.054 0.015
C -1.667 -0.766 0.551 -0.529 0.850 -0.584
O -1.924 -2.113 0.778 3.133 -1.721 2.550
H 1.820 2.751 -1.741 -0.013 -0.009 0.008
H 0.067 1.409 0.915 -0.005 0.008 0.008
H 1.601 -0.983 0.266 -0.013 0.011 0.021
H -0.217 -0.931 -1.110 0.000 0.001 -0.010
H -2.484 -0.473 -0.105 0.065 0.425 -0.082
H -1.721 -0.166 1.464 0.023 -0.040 0.069
H -1.118 -2.404 1.397 -2.714 0.611 -1.984

CC(=O)O[C@@H]1N[C@H]1c1ccc([N+](=O)[O-])cc1

Energy above the relaxed shape: 10.971 eV

26
positions, forces
C 0.607 4.715 0.321 -4.739 7.455 1.657
C 0.784 3.388 0.325 -3.697 -3.727 -6.446
O 1.252 2.517 0.882 3.848 -3.433 5.039
O 0.011 3.032 -0.788 -2.842 -2.444 -2.629
C -0.068 1.484 -1.186 11.157 4.252 4.505
N -0.843 0.833 -1.960 -6.554 2.108 -4.283
C -0.902 0.544 -0.403 1.383 1.916 -4.907
C -0.596 -0.791 -0.208 1.536 -2.575 2.603
C -0.037 -1.724 -1.125 -1.709 2.987 5.488
C 0.445 -2.835 -0.599 2.885 -2.009 -12.899
C 0.095 -3.334 0.435 -4.501 -1.389 15.830
N 0.376 -4.540 0.958 4.263 -11.665 1.028
O 0.375 -5.036 2.155 -0.965 3.587 -3.482
O 0.984 -5.769 0.028 -2.122 4.798 1.642
C -0.439 -2.568 1.515 -0.979 5.734 0.568
C -0.667 -1.095 1.178 -0.425 -4.299 -0.106
H 0.866 5.396 -0.448 0.512 -0.438 -1.487
H -0.647 4.994 0.427 3.546 -1.088 -0.187
H 1.018 5.165 1.137 1.142 1.143 2.615
H 1.144 1.435 -1.431 -2.912 -0.839 1.117
H -1.516 1.680 -2.287 0.718 -2.945 0.599
H -1.707 0.993 -0.008 -2.581 1.324 1.859
H 0.170 -1.433 -2.014 0.979 1.652 -5.831
H 0.615 -3.758 -1.246 1.160 1.581 -0.268
H -0.583 -2.818 2.599 0.258 -0.418 -1.591
H -1.075 -0.304 1.864 0.641 -1.268 -0.436

C=C(C)[C@@H]1CC[C@@H]1CF

Energy above the relaxed shape: 5.301 eV

22
positions, forces
C -2.033 -0.780 -0.499 -0.303 -8.568 2.934
C -1.107 -0.032 -0.811 5.905 7.251 -2.950
C -1.432 1.374 -1.331 1.134 -0.852 -3.922
C 0.430 -0.160 -0.720 -3.492 -2.126 -0.130
C 0.898 -1.534 -0.251 -4.542 5.696 9.566
C 1.827 -0.755 0.639 8.676 -4.990 -0.661
C 1.110 0.412 0.507 -1.428 7.315 -1.553
C 0.303 0.759 1.755 7.730 -6.097 2.023
F -0.359 1.758 1.604 -5.596 7.671 -0.890
H -1.756 -1.871 -0.156 -0.814 2.141 -0.444
H -2.984 -0.609 -0.718 -3.958 0.889 -0.534
H -1.158 2.113 -0.678 1.777 1.717 1.641
H -2.436 1.674 -1.428 -1.803 -0.666 -0.415
H -0.948 1.617 -2.440 -0.924 -0.711 2.885
H 0.915 0.161 -1.646 -0.188 -0.094 0.173
H 1.039 -2.274 -0.758 2.504 -7.916 -6.093
H 0.132 -2.079 0.698 1.253 1.736 -2.933
H 2.858 -0.728 0.000 -1.909 0.384 1.264
H 2.276 -1.125 1.611 -1.192 0.316 -0.716
H 1.626 1.427 0.038 -0.722 -2.155 2.142
H 1.182 0.948 2.558 -1.655 -0.375 -1.271
H -0.245 -0.076 2.163 -0.457 -0.563 -0.115

CC(=N)OCc1ccc(N)cc1

Energy above the relaxed shape: 3.724 eV

24
positions, forces
C -1.353 2.271 -2.704 0.015 0.017 0.021
C -1.252 2.008 -1.231 -0.024 0.049 -0.063
N -2.192 1.750 -0.416 0.059 0.008 0.018
O 0.032 2.074 -0.838 0.138 0.204 -0.283
C 0.308 1.773 0.547 -2.613 5.698 -0.417
C 0.149 0.476 0.831 12.683 -5.174 -2.305
C -0.509 -0.529 1.177 -6.506 -1.639 2.042
C -0.299 -1.889 1.352 1.447 -1.351 -0.159
C 0.956 -2.451 1.112 -1.931 -0.415 0.591
N 1.184 -3.810 1.344 0.100 0.239 -0.141
C 1.998 -1.617 0.703 0.445 2.189 -0.430
C 1.779 -0.258 0.532 -2.463 -0.107 0.488
H -0.841 3.198 -2.952 -0.012 -0.016 0.009
H -2.392 2.334 -3.013 -0.010 -0.006 -0.003
H -0.863 1.466 -3.248 0.011 -0.009 -0.010
H -3.080 1.762 -0.904 0.001 -0.005 0.014
H -0.509 2.148 1.157 -0.249 1.656 -0.004
H 1.217 2.330 0.759 0.103 -0.671 0.143
H -1.489 -0.106 1.349 -1.283 -0.970 0.475
H -1.112 -2.524 1.680 0.016 0.150 -0.026
H 0.361 -4.384 1.272 -0.003 0.004 0.042
H 1.947 -4.196 0.814 0.027 -0.003 -0.003
H 2.982 -2.035 0.529 0.074 -0.022 0.001
H 2.598 0.376 0.217 -0.025 0.175 -0.001

COCC(=O)/N=C\Cc1ccccc1

Energy above the relaxed shape: 4.734 eV

27
positions, forces
C -1.813 0.217 3.111 2.105 3.266 -6.769
O -0.610 -0.287 2.509 3.197 2.976 0.978
C 0.531 0.707 2.779 1.601 -1.951 -2.972
C 0.674 1.980 1.872 -4.637 -3.088 -1.131
O 1.453 2.840 2.016 1.707 1.476 0.320
N -0.487 2.033 0.962 1.745 -0.921 -3.482
C -0.319 1.616 -0.312 -2.597 4.919 2.152
C 0.876 1.200 -1.006 2.180 -4.165 5.782
C 0.572 -0.170 -1.457 3.585 3.923 -9.006
C 0.878 -0.402 -2.979 -2.775 -1.544 8.328
C 0.460 -1.519 -3.500 0.371 -3.931 -2.078
C -0.145 -2.553 -2.739 0.673 -1.144 1.536
C -0.242 -2.420 -1.327 -1.179 -0.069 -3.364
C 0.063 -1.130 -0.828 -3.319 -5.620 6.675
H -2.042 1.261 2.657 -0.170 -1.895 0.224
H -2.397 -0.535 2.826 -3.446 -2.373 -0.551
H -1.725 0.409 4.040 0.675 0.505 6.777
H 1.577 0.180 2.476 -2.521 0.710 1.325
H 0.517 1.149 3.743 0.010 -0.421 1.354
H -1.127 1.983 -1.113 1.030 -1.348 2.173
H 1.803 1.019 -0.257 -1.881 0.907 -1.307
H 1.213 1.790 -1.730 0.951 2.558 -3.028
H 1.153 0.312 -3.547 2.556 5.051 -3.478
H 0.864 -1.779 -4.505 -1.069 0.275 0.415
H -0.327 -3.525 -3.237 -0.163 0.750 0.434
H -0.818 -3.183 -0.771 0.843 0.652 -0.065
H -0.211 -1.069 0.274 0.527 0.501 -1.243

NC[C@H]1C=C[C@H](N)C=C1

Energy above the relaxed shape: 4.081 eV

21
positions, forces
N 1.836 -1.682 -0.463 0.577 -0.471 1.125
C 1.469 -1.402 0.920 7.881 -2.931 1.635
C 0.568 -0.375 1.183 -2.078 1.976 2.768
C 0.951 0.844 0.529 -0.635 5.907 -3.177
C 0.175 1.483 -0.505 0.221 -4.668 4.535
C -1.118 0.876 -1.012 1.295 -2.035 -2.662
N -2.313 1.743 -1.298 -4.003 -10.686 10.049
C -1.455 -0.427 -0.274 1.234 1.492 2.024
C -0.693 -0.897 0.830 -6.250 1.427 -5.504
H 1.056 -2.117 -0.835 -1.574 -1.007 -1.524
H 2.093 -0.909 -1.057 -0.142 0.375 0.474
H 2.508 -0.952 1.371 -1.884 -1.513 -0.569
H 1.247 -2.397 1.512 0.430 1.894 -1.390
H 0.520 -0.172 2.270 0.389 -0.181 -0.090
H 1.859 1.508 0.918 -1.783 -1.946 -0.849
H 0.502 2.340 -0.918 1.128 2.892 -1.255
H -0.850 0.523 -2.073 -0.199 0.275 1.069
H -1.994 2.470 -1.566 5.314 12.071 -5.745
H -2.417 2.125 -0.229 -0.815 -1.207 -2.715
H -2.448 -0.752 -0.598 0.437 -0.663 0.500
H -1.190 -1.770 1.159 0.457 -1.006 1.298